**Computed reaction enthalpies from bond strengths (isolated molecules, 298.15 K, bond dissociation enthalpies in kcal/mol, machine-learned potential, ±0.6 kcal/mol)**

C=CC(CCO)CC(C=C)OC + O -> C=CC(O)OC + C=CC(C)CCO: ΔH 6.0 kcal/mol
  broken: C-C in C=CC(CCO)CC(C=C)OC 73.6, O-H in O 118.6
  formed: C-O in C=CC(O)OC 84.1, C-H in C=CC(C)CCO 102.1

C=CC(CCl)CC(C=C)C1CO1 + C -> C=CC(C)CCl + C=CC(C)C1CO1: ΔH 3.2 kcal/mol
  broken: C-C in C=CC(CCl)CC(C=C)C1CO1 76.5, C-H in C 104.7
  formed: C-C in C=CC(C)CCl 75.6, C-H in C=CC(C)C1CO1 102.4

C=CC(CCl)CC(C=C)N(C)C + N -> C=CC(N)N(C)C + C=CC(C)CCl: ΔH 6.3 kcal/mol
  broken: C-C in C=CC(CCl)CC(C=C)N(C)C 69.4, N-H in N 107.2
  formed: C-N in C=CC(N)N(C)C 67.8, C-H in C=CC(C)CCl 102.5